Calculated conformers (isolated molecules, atoms numbered as in the SMILES, hydrogens last, ±0.1 kcal/mol)

**CO[C@@H]1CCCC[C@H]1C(=O)[C@@]1(N(OC(N)=O)P(C)C)CCCCN1**

conformer: shape | energy above the lowest (kcal/mol)
- 1: C1-O2-C3-C4 -80°; C7-C8-C9-O10 50°; C8-C9-C11-N12 96°; C9-C11-N12-O13 -53°; C11-N12-O13-C14 -106°; O2 on C3 equatorial; C9 on C8 equatorial; C9 on C11 equatorial; N12 on C11 axial; hydrogen bond N24-H···O2 2.18 Å | 0.00
- 2: C1-O2-C3-C4 -101°; C7-C8-C9-O10 78°; C8-C9-C11-N12 -69°; C9-C11-N12-O13 -56°; C11-N12-O13-C14 -109°; O2 on C3 equatorial; C9 on C8 equatorial; C9 on C11 axial; N12 on C11 equatorial; hydrogen bond N15-H···N24 2.15 Å | 4.34
- 3: C1-O2-C3-C4 -76°; C7-C8-C9-O10 42°; C8-C9-C11-N12 104°; C9-C11-N12-O13 82°; C11-N12-O13-C14 121°; O2 on C3 equatorial; C9 on C8 equatorial; C9 on C11 equatorial; N12 on C11 axial; hydrogen bond N24-H···O2 2.12 Å | 4.51
- 4: C1-O2-C3-C4 -88°; C7-C8-C9-O10 82°; C8-C9-C11-N12 71°; C9-C11-N12-O13 -171°; C11-N12-O13-C14 105°; hydrogen bond N24-H···O16 2.29 Å | 7.28
- 5: C1-O2-C3-C4 -75°; C7-C8-C9-O10 45°; C8-C9-C11-N12 -130°; C9-C11-N12-O13 -176°; C11-N12-O13-C14 102°; O2 on C3 equatorial; C9 on C8 equatorial; C9 on C11 axial; N12 on C11 equatorial | 8.37

**CO[C@@H]1CCCC[C@@H]1C(=O)N[C@@]1(OC(F)(F)F)CCNCS1**

- 1: C1-O2-C3-C4 -77°; C7-C8-C9-O10 82°; C8-C9-N11-C12 170°; C9-N11-C12-O13 -62°; N11-C12-O13-C14 -67°; O2 on C3 axial; C9 on C8 equatorial; N11 on C12 equatorial; O13 on C12 axial; hydrogen bond N11-H···O2 1.88 Å | 0.00
- 2: C1-O2-C3-C4 -69°; C7-C8-C9-O10 17°; C8-C9-N11-C12 170°; C9-N11-C12-O13 -73°; N11-C12-O13-C14 -173°; O2 on C3 equatorial; C9 on C8 axial; N11 on C12 axial; O13 on C12 equatorial; hydrogen bond N11-H···O2 1.85 Å | 2.46
- 3: C1-O2-C3-C4 -156°; C7-C8-C9-O10 12°; C8-C9-N11-C12 -176°; C9-N11-C12-O13 -66°; N11-C12-O13-C14 -70°; hydrogen bond N11-H···O2 1.91 Å | 5.45
- 4: C1-O2-C3-C4 -73°; C7-C8-C9-O10 -1°; C8-C9-N11-C12 -174°; C9-N11-C12-O13 73°; N11-C12-O13-C14 32°; O2 on C3 axial; C9 on C8 equatorial; N11 on C12 equatorial; O13 on C12 axial | 6.02
- 5: C1-O2-C3-C4 -80°; C7-C8-C9-O10 108°; C8-C9-N11-C12 -176°; C9-N11-C12-O13 52°; N11-C12-O13-C14 72°; hydrogen bond N11-H···O2 1.96 Å | 8.87

**CO[C@@H]1CCCC[C@H]1C(=O)N[C@]1(OC(F)(F)F)CCNCS1**

- 1: C1-O2-C3-C4 -72°; C7-C8-C9-O10 -1°; C8-C9-N11-C12 -172°; C9-N11-C12-O13 56°; N11-C12-O13-C14 67°; O2 on C3 equatorial; C9 on C8 equatorial; N11 on C12 equatorial; O13 on C12 axial; hydrogen bond N11-H···O2 1.87 Å | 0.00
- 2: C1-O2-C3-C4 -74°; C7-C8-C9-O10 -3°; C8-C9-N11-C12 -172°; C9-N11-C12-O13 52°; N11-C12-O13-C14 71°; hydrogen bond N11-H···O2 1.88 Å | 2.72
- 3: C1-O2-C3-C4 -93°; C7-C8-C9-O10 12°; C8-C9-N11-C12 -170°; C9-N11-C12-O13 -74°; N11-C12-O13-C14 -35°; O2 on C3 equatorial; C9 on C8 equatorial; N11 on C12 equatorial; O13 on C12 axial; hydrogen bond N11-H···O2 2.04 Å | 3.07
- 4: C1-O2-C3-C4 -74°; C7-C8-C9-O10 -7°; C8-C9-N11-C12 -173°; C9-N11-C12-O13 60°; N11-C12-O13-C14 72°; hydrogen bond N11-H···O2 1.89 Å | 5.77
- 5: C1-O2-C3-C4 -82°; C7-C8-C9-O10 6°; C8-C9-N11-C12 167°; C9-N11-C12-O13 170°; N11-C12-O13-C14 -53°; hydrogen bond N11-H···O2 2.15 Å | 6.37

**CO[C@@H]1CCCC[C@H]1[C@@H](C)[C@@]1(SCC(C)=O)CCC[C@@H](C(C)C)C1**

- 1: C1-O2-C3-C4 -80°; C7-C8-C9-C10 103°; C8-C9-C11-S12 56°; C9-C11-S12-C13 69°; C11-S12-C13-C14 90°; O2 on C3 equatorial; C9 on C8 equatorial; C9 on C11 equatorial; S12 on C11 axial; C21 on C20 equatorial | 0.00
- 2: C1-O2-C3-C4 58°; C7-C8-C9-C10 -75°; C8-C9-C11-S12 162°; C9-C11-S12-C13 -57°; C11-S12-C13-C14 105°; O2 on C3 equatorial; C9 on C8 equatorial; C9 on C11 equatorial; S12 on C11 axial; C21 on C20 equatorial | 2.96
- 3: C1-O2-C3-C4 -71°; C7-C8-C9-C10 -73°; C8-C9-C11-S12 161°; C9-C11-S12-C13 -75°; C11-S12-C13-C14 169°; O2 on C3 equatorial; C9 on C8 equatorial; C9 on C11 equatorial; S12 on C11 axial; C21 on C20 equatorial | 3.73
- 4: C1-O2-C3-C4 60°; C7-C8-C9-C10 -77°; C8-C9-C11-S12 154°; C9-C11-S12-C13 98°; C11-S12-C13-C14 -91°; O2 on C3 equatorial; C9 on C8 equatorial; C9 on C11 equatorial; S12 on C11 axial; C21 on C20 equatorial | 7.58
- 5: C1-O2-C3-C4 -67°; C7-C8-C9-C10 76°; C8-C9-C11-S12 166°; C9-C11-S12-C13 -68°; C11-S12-C13-C14 -88° | 7.78

**CO[C@@H]1CCCC[C@H]1[C@@H](C)[C@@]1(SCC(C)=O)CCC[C@H](C(C)C)C1**

- 1: C1-O2-C3-C4 -81°; C7-C8-C9-C10 114°; C8-C9-C11-S12 58°; C9-C11-S12-C13 70°; C11-S12-C13-C14 -170° | 0.00
- 2: C1-O2-C3-C4 -72°; C7-C8-C9-C10 -64°; C8-C9-C11-S12 62°; C9-C11-S12-C13 67°; C11-S12-C13-C14 180° | 2.22
- 3: C1-O2-C3-C4 -83°; C7-C8-C9-C10 71°; C8-C9-C11-S12 -88°; C9-C11-S12-C13 -92°; C11-S12-C13-C14 141° | 2.74
- 4: C1-O2-C3-C4 51°; C7-C8-C9-C10 89°; C8-C9-C11-S12 38°; C9-C11-S12-C13 56°; C11-S12-C13-C14 -121° | 3.74
- 5: C1-O2-C3-C4 -66°; C7-C8-C9-C10 -49°; C8-C9-C11-S12 -48°; C9-C11-S12-C13 -165°; C11-S12-C13-C14 85° | 5.59

**CO[C@@H]1CCCC[C@@H]1[C@@H](NC(=O)c1ccccc1)S(C)(=O)=O**

- 1: C1-O2-C3-C4 -163°; C7-C8-C9-N10 -23°; C8-C9-N10-C11 -134°; C9-N10-C11-O12 3°; N10-C11-C13-C14 -13°; O2 on C3 equatorial; C9 on C8 axial | 0.00
- 2: C1-O2-C3-C4 -63°; C7-C8-C9-N10 164°; C8-C9-N10-C11 -124°; C9-N10-C11-O12 -5°; N10-C11-C13-C14 -162°; O2 on C3 equatorial; C9 on C8 axial; hydrogen bond N10-H···O2 1.91 Å | 2.58
- 3: C1-O2-C3-C4 -86°; C7-C8-C9-N10 163°; C8-C9-N10-C11 -86°; C9-N10-C11-O12 5°; N10-C11-C13-C14 -155°; O2 on C3 axial; C9 on C8 equatorial | 2.79
- 4: C1-O2-C3-C4 -77°; C7-C8-C9-N10 -163°; C8-C9-N10-C11 -65°; C9-N10-C11-O12 9°; N10-C11-C13-C14 163°; O2 on C3 axial; C9 on C8 equatorial; hydrogen bond N10-H···O22 2.14 Å | 4.63